Reaction enthalpies from bond strengths (computed, gas phase, 298.15 K, bond dissociation enthalpies in kJ/mol, ±3 kJ/mol):

COC(=O)CS(=O)(=O)NCF + hydrogen bromide (Br) → O=S(=O)(CBr)NCF + methyl formate (COC=O): ΔH 56.7 kJ/mol
  broken: C-C in COC(=O)CS(=O)(=O)NCF 395.5, Br-H in hydrogen bromide (Br) 364.7
  formed: C-Br in O=S(=O)(CBr)NCF 287.6, C-H in methyl formate (COC=O) 415.9

COC(=O)CS(=O)(=O)NCNC(C)=O + water (O) → methanol (CO) + CC(=O)NCNS(=O)(=O)CC(=O)O: ΔH 20.7 kJ/mol
  broken: C-O in COC(=O)CS(=O)(=O)NCNC(C)=O 379.0, O-H in water (O) 496.4
  formed: C-O in methanol (CO) 384.1, O-H in CC(=O)NCNS(=O)(=O)CC(=O)O 470.6

COC(=O)CS(=O)(=O)NCOC(C)=O + hydrogen chloride (Cl) → chloromethane (CCl) + COC(=O)CS(=O)(=O)NCOC=O: ΔH 62.1 kJ/mol
  broken: C-C in COC(=O)CS(=O)(=O)NCOC(C)=O 392.3, Cl-H in hydrogen chloride (Cl) 431.1
  formed: C-Cl in chloromethane (CCl) 349.7, C-H in COC(=O)CS(=O)(=O)NCOC=O 411.6